Bond dissociation enthalpy by substituent (computed, isolated molecules, 298.15 K, from a machine-learned potential, ±0.5 kcal/mol)

substituent	molecule	product	bond dissociation enthalpy (kcal/mol)
4-(trifluoromethyl)phenyl	CC(=O)CC(CC=O)c1ccc(C(F)(F)F)cc1	[CH2]C(C)=O + O=CC[CH]c1ccc(C(F)(F)F)cc1	71.7
formyl	CC(=O)CC(C=O)CC=O	[CH2]C(C)=O + O=C[CH]CC=O	75.6
amino	CC(=O)CC(N)CC=O	[CH2]C(C)=O + N[CH]CC=O	77.3
dimethylphosphino	CC(=O)CC(CC=O)P(C)C	[CH2]C(C)=O + CP(C)[CH]CC=O	78.3
methyl	CC(=O)CC(C)CC=O	[CH2]C(C)=O + C[CH]CC=O	82.8
allyl	C=CCC(CC=O)CC(C)=O	C=CC[CH]CC=O + [CH2]C(C)=O	83.2
carboxymethyl	CC(=O)CC(CC=O)CC(=O)O	[CH2]C(C)=O + O=CC[CH]CC(=O)O	83.9
H	CC(=O)CCCC=O	[CH2]C(C)=O + [CH2]CC=O	84.8